Effects of one substituent, calculated (isolated molecules, 298.15 K, from a machine-learned potential, ±0.6 kcal/mol)

Bond dissociation enthalpy

substituent: molecule, product, bond dissociation enthalpy (kcal/mol)
methylthio: CSc1cccc(CCOC(C)=O)c1, CSc1cc[c]c(CCOC(C)=O)c1 + [H], 113.4
hydroxy: CC(=O)OCCc1cccc(O)c1, CC(=O)OCCc1[c]ccc(O)c1 + [H], 113.7
amino: CC(=O)OCCc1cccc(N)c1, CC(=O)OCCc1[c]ccc(N)c1 + [H], 113.7
cyano: CC(=O)OCCc1cccc(C#N)c1, CC(=O)OCCc1[c]ccc(C#N)c1 + [H], 113.0
ethyl: CCc1cccc(CCOC(C)=O)c1, CCc1cc[c]c(CCOC(C)=O)c1 + [H], 112.8
nitro: CC(=O)OCCc1cccc([N+](=O)[O-])c1, CC(=O)OCCc1[c]ccc([N+](=O)[O-])c1 + [H], 113.2
methylsulfonyl: CC(=O)OCCc1cccc(S(C)(=O)=O)c1, CC(=O)OCCc1[c]ccc(S(C)(=O)=O)c1 + [H], 113.0
dimethylamino: CC(=O)OCCc1cccc(N(C)C)c1, CC(=O)OCCc1[c]ccc(N(C)C)c1 + [H], 113.7

fluoro: Fc1cccnc1, Fc1cc[c]nc1 + [H], 108.5
H: c1ccncc1, [c]1ccccn1 + [H], 107.3
mercapto: Sc1cccnc1, Sc1cc[c]nc1 + [H], 108.1
methoxycarbonyl: COC(=O)c1cccnc1, COC(=O)c1cc[c]nc1 + [H], 107.6
hydroxymethyl: OCc1cccnc1, OCc1cc[c]nc1 + [H], 107.4
amino: Nc1cccnc1, Nc1cc[c]nc1 + [H], 108.4
dimethylamino: CN(C)c1cccnc1, CN(C)c1cc[c]nc1 + [H], 108.3
tert-butyl: CC(C)(C)c1cccnc1, CC(C)(C)c1cc[c]nc1 + [H], 107.3

Oxime formation with NO

substituent: molecule, product, reaction enthalpy (kcal/mol)
isopropyl: CC(C)C(O)C(=O)CC#N, CC(C)C(O)C(CC#N)=NO + O, -11.4
H: N#CCC(=O)CO, N#CCC(CO)=NO + O, -9.3
4-nitrophenyl: N#CCC(=O)C(O)c1ccc([N+](=O)[O-])cc1, N#CCC(=NO)C(O)c1ccc([N+](=O)[O-])cc1 + O, -10.5
carboxy: N#CCC(=O)C(O)C(=O)O, N#CCC(=NO)C(O)C(=O)O + O, -10.9
nitro: N#CCC(=O)C(O)[N+](=O)[O-], N#CCC(=NO)C(O)[N+](=O)[O-] + O, -12.6
methoxymethyl: COCC(O)C(=O)CC#N, COCC(O)C(CC#N)=NO + O, -11.2